Relaxed molecules: computed positions (Å); atoms in the order of the SMILES, hydrogens last

COCc1cccnc1Br

Aromatic bonds: C4:C5, C4:C9, C5:C6, C6:C7, C7:N8, N8:C9

atom x y z
C1 -0.218 -3.130 0.347
O2 0.252 -1.800 0.352
C3 -0.710 -0.921 -0.172
C4 -0.175 0.479 -0.140
C5 1.095 0.771 0.342
C6 1.540 2.087 0.346
C7 0.698 3.076 -0.134
N8 -0.530 2.821 -0.602
C9 -0.923 1.567 -0.594
Br10 -2.672 1.250 -1.270
H11 -1.122 -3.229 0.955
H12 -0.440 -3.464 -0.671
H13 0.567 -3.751 0.766
H14 -1.638 -0.976 0.410
H15 -0.965 -1.197 -1.203
H16 1.713 -0.037 0.703
H17 2.524 2.341 0.714
H18 1.001 4.114 -0.149

CC(=O)OCC(=O)C(=O)Cc1ccc(N)cc1

Double bonds: C2=O3, C6=O7, C8=O9
Aromatic bonds: C11:C12, C11:C17, C12:C13, C13:C14, C14:C16, C16:C17

atom x y z
C1 1.436 -4.382 -0.258
C2 0.932 -3.103 0.331
O3 -0.009 -2.464 -0.059
O4 1.685 -2.733 1.393
C5 1.344 -1.474 1.940
C6 1.782 -0.349 1.030
O7 2.380 -0.519 -0.003
C8 1.467 1.062 1.542
O9 1.276 1.214 2.729
C10 1.384 2.152 0.510
C11 0.047 2.016 -0.185
C12 -0.098 1.236 -1.331
C13 -1.339 1.065 -1.925
C14 -2.474 1.667 -1.382
N15 -3.715 1.541 -2.008
C16 -2.334 2.449 -0.232
C17 -1.090 2.610 0.359
H18 0.736 -4.736 -1.006
H19 2.406 -4.196 -0.717
H20 1.572 -5.127 0.521
H21 0.271 -1.388 2.113
H22 1.859 -1.392 2.894
H23 2.197 2.036 -0.206
H24 1.468 3.109 1.019
H25 0.769 0.746 -1.756
H26 -1.431 0.456 -2.815
H27 -3.811 0.707 -2.563
H28 -4.502 1.660 -1.392
H29 -3.204 2.929 0.197
H30 -1.002 3.210 1.256

COC(=O)CN(C)C(=O)CCC(C)=O

Double bonds: C3=O4, C8=O9, C12=O14

atom x y z
C1 1.171 2.774 0.103
O2 0.737 1.641 0.867
C3 -0.254 1.883 1.726
O4 -0.706 2.972 1.965
C5 -0.756 0.610 2.392
N6 -0.231 -0.605 1.811
C7 1.027 -1.104 2.336
C8 -0.632 -0.856 0.532
O9 -1.562 -0.243 0.030
C10 0.130 -1.904 -0.255
C11 -0.352 -1.901 -1.692
C12 -0.057 -0.571 -2.362
C13 -1.042 -0.106 -3.394
O14 0.934 0.067 -2.075
H15 1.673 3.492 0.749
H16 1.845 2.373 -0.644
H17 0.317 3.250 -0.368
H18 -1.838 0.629 2.310
H19 -0.489 0.650 3.446
H20 1.170 -2.142 2.053
H21 0.993 -1.057 3.422
H22 1.875 -0.514 1.982
H23 -0.003 -2.886 0.203
H24 1.193 -1.666 -0.226
H25 -1.419 -2.108 -1.749
H26 0.168 -2.673 -2.266
H27 -1.976 0.132 -2.881
H28 -1.254 -0.905 -4.106
H29 -0.666 0.771 -3.910

Cc1ccc([C@H]2NC(=O)[C@@H]2OC(F)(F)F)cc1

Double bond: C8=O9
Aromatic bonds: C2:C3, C2:C17, C3:C4, C4:C5, C5:C16, C16:C17

atom x y z
C1 1.201 4.103 -0.382
C2 0.960 2.647 -0.101
C3 1.542 1.662 -0.899
C4 1.310 0.315 -0.657
C5 0.485 -0.082 0.395
C6 0.198 -1.537 0.609
N7 -0.095 -1.944 1.987
C8 -1.319 -2.496 1.738
O9 -2.117 -3.089 2.407
C10 -1.239 -2.041 0.265
O11 -1.339 -3.130 -0.630
C12 -1.431 -2.787 -1.926
F13 -2.537 -2.092 -2.193
F14 -0.398 -2.030 -2.320
F15 -1.442 -3.889 -2.646
C16 -0.096 0.895 1.199
C17 0.142 2.243 0.952
H18 0.874 4.723 0.450
H19 2.257 4.299 -0.558
H20 0.655 4.420 -1.271
H21 2.187 1.953 -1.719
H22 1.770 -0.434 -1.288
H23 0.952 -2.162 0.132
H24 0.454 -1.899 2.829
H25 -1.934 -1.243 0.007
H26 -0.729 0.604 2.027
H27 -0.313 2.990 1.589

C=C(Br)CO/C=C/c1ccc([N+](=O)[O-])cc1

Double bonds: C1=C2, C6=C7, N12=O13
Aromatic bonds: C8:C9, C8:C16, C9:C10, C10:C11, C11:C15, C15:C16

atom x y z
C1 0.311 -2.219 3.234
C2 0.691 -1.042 3.712
Br3 2.323 -0.839 4.650
C4 -0.064 0.252 3.622
O5 -1.257 0.145 2.871
C6 -1.155 0.231 1.525
C7 -0.036 0.264 0.789
C8 -0.047 0.382 -0.670
C9 -1.126 0.932 -1.376
C10 -1.113 1.002 -2.759
C11 -0.001 0.531 -3.442
N12 0.022 0.614 -4.904
O13 1.009 0.184 -5.482
O14 -0.949 1.110 -5.458
C15 1.094 0.000 -2.780
C16 1.062 -0.067 -1.395
H17 -0.628 -2.294 2.704
H18 0.915 -3.103 3.359
H19 0.579 1.033 3.208
H20 -0.366 0.559 4.622
H21 -2.139 0.259 1.078
H22 0.933 0.140 1.256
H23 -1.974 1.334 -0.841
H24 -1.937 1.427 -3.311
H25 1.943 -0.350 -3.346
H26 1.908 -0.484 -0.865

C[C@H](CO)C[C@H]1CO1

atom x y z
C1 1.775 -1.224 0.941
C2 1.104 -0.109 0.151
C3 0.718 1.052 1.068
O4 -0.340 0.722 1.952
C5 -0.107 -0.661 -0.605
C6 -0.907 0.388 -1.317
C7 -2.352 0.263 -1.489
O8 -1.817 1.147 -0.496
H9 1.110 -1.571 1.731
H10 2.696 -0.872 1.406
H11 2.021 -2.072 0.302
H12 1.816 0.291 -0.581
H13 1.574 1.315 1.690
H14 0.453 1.932 0.476
H15 -1.151 0.819 1.445
H16 0.231 -1.401 -1.334
H17 -0.763 -1.178 0.098
H18 -0.370 1.008 -2.028
H19 -2.851 -0.613 -1.094
H20 -2.842 0.762 -2.314

CCCC(=O)C[C@H](O)[C@H]1CO1

Double bond: C4=O5

atom x y z
C1 -0.839 -3.161 1.813
C2 -0.404 -1.922 2.583
C3 0.473 -1.001 1.752
C4 -0.260 -0.293 0.637
O5 -1.474 -0.234 0.600
C6 0.593 0.354 -0.430
C7 -0.184 1.323 -1.306
O8 -1.202 0.668 -2.036
C9 0.727 1.964 -2.311
C10 0.624 3.382 -2.629
O11 1.658 2.896 -1.762
H12 0.026 -3.736 1.481
H13 -1.424 -2.889 0.936
H14 -1.453 -3.813 2.433
H15 -1.282 -1.367 2.915
H16 0.147 -2.217 3.476
H17 0.914 -0.211 2.368
H18 1.319 -1.542 1.317
H19 1.440 0.861 0.038
H20 1.007 -0.449 -1.048
H21 -0.605 2.111 -0.673
H22 -1.779 0.269 -1.374
H23 1.141 1.290 -3.054
H24 0.971 3.742 -3.588
H25 -0.138 3.974 -2.139